**Conformers, calculated (isolated molecules, atoms numbered as in the SMILES, hydrogens last, ±0.1 kcal/mol)**

**O=Cc1cccc(CC2CC2)c1**

conformer: shape | relative energy (kcal/mol)
1: O1-C2-C3-C4 180°; C6-C7-C8-C9 79°; C7-C8-C9-C10 83° | 0.00
2: O1-C2-C3-C4 180°; C6-C7-C8-C9 -89°; C7-C8-C9-C10 84° | 0.03
3: O1-C2-C3-C4 180°; C6-C7-C8-C9 -89°; C7-C8-C9-C10 -37° | 0.22

**C[Si](C)(C)CC=C=CC#N**

1: C1-Si2-C5-C6 -54°; Si2-C5-C6-C7 -95° | 0.00
2: C1-Si2-C5-C6 57°; Si2-C5-C6-C7 104° | 0.52

**OCCc1cc(S)nnn1**

1: H11-O1-C2-C3 63°; O1-C2-C3-C4 -71°; C2-C3-C4-C5 -155°; C5-C6-S7-H17 180°; hydrogen bond O1-H···N10 2.11 Å | 0.00
2: H11-O1-C2-C3 174°; O1-C2-C3-C4 -66°; C2-C3-C4-C5 84°; C5-C6-S7-H17 180° | 1.26
3: H11-O1-C2-C3 84°; O1-C2-C3-C4 -63°; C2-C3-C4-C5 100°; C5-C6-S7-H17 180° | 1.68
4: H11-O1-C2-C3 72°; O1-C2-C3-C4 179°; C2-C3-C4-C5 -99°; C5-C6-S7-H17 -179° | 2.50

**N#CC#C[C@@]1(Cl)CCC[C@]1(N)C(F)F**

1: C9-C10-N11-H21 -59°; C9-C10-C12-F13 179° | 0.00
2: C9-C10-N11-H21 47°; C9-C10-C12-F13 175° | 3.06
3: C9-C10-N11-H21 176°; C9-C10-C12-F13 67° | 3.45
4: C9-C10-N11-H21 56°; C9-C10-C12-F13 -65° | 4.59